Vibrations (calculated, gas phase, harmonic)

C(#Cn1nnc2cccnc21)c1cccc2ccccc12, C17H10N4

Frequencies (harmonic, cm-1): 17, 21, 40, 92, 99, 167, 176, 228, 242, 248, 320, 334, 375, 403, 435, 441, 471, 490, 515, 522, 564, 570, 588, 593, 613, 641, 666, 678, 747, 759, 787, 788, 790, 804, 814, 815, 882, 883, 926, 939, 969, 979, 991, 996, 1004, 1023, 1038, 1050, 1071, 1088, 1136, 1159, 1162, 1180, 1203, 1233, 1258, 1281, 1283, 1299, 1343, 1362, 1382, 1409, 1416, 1432, 1470, 1485, 1509, 1528, 1551, 1626, 1632, 1636, 1643, 1669, 2328, 3176, 3180, 3182, 3185, 3194, 3196, 3206, 3209, 3209, 3223
Zero-point energy: 6.278 eV
Entropy at 298.15 K (vibrations below 60 cm^-1 counted as 60): 518.2 J/(mol K)
Rotational constants (GHz): 0.707, 0.159, 0.130

C(=C(/CO[C@H]1CCCOC1)c1ccccc1)/c1ncon1, C16H18N2O3

Frequencies (harmonic, cm-1): 14, 28, 33, 47, 55, 80, 91, 133, 140, 184, 211, 241, 256, 286, 315, 362, 380, 402, 412, 435, 454, 467, 488, 522, 566, 583, 621, 627, 672, 707, 735, 766, 775, 797, 827, 857, 877, 892, 898, 912, 925, 936, 939, 970, 976, 988, 991, 998, 1006, 1017, 1021, 1047, 1050, 1063, 1078, 1106, 1142, 1146, 1148, 1156, 1174, 1195, 1204, 1211, 1242, 1251, 1296, 1303, 1310, 1318, 1324, 1344, 1345, 1353, 1357, 1378, 1383, 1393, 1411, 1418, 1429, 1480, 1485, 1488, 1497, 1502, 1514, 1514, 1533, 1586, 1625, 1650, 1687, 2982, 2989, 3006, 3033, 3040, 3051, 3086, 3094, 3095, 3106, 3110, 3178, 3185, 3190, 3194, 3203, 3210, 3277
Zero-point energy: 8.746 eV
Entropy at 298.15 K (vibrations below 60 cm^-1 counted as 60): 576.9 J/(mol K)
Rotational constants (GHz): 0.343, 0.236, 0.161

C(=C(\CO[C@H]1CCCOC1)c1ccccc1)/c1ncon1, C16H18N2O3

Frequencies (harmonic, cm-1): 13, 15, 23, 31, 41, 67, 96, 114, 145, 178, 195, 240, 271, 284, 313, 353, 380, 403, 407, 448, 459, 463, 503, 516, 562, 585, 622, 628, 684, 708, 731, 758, 785, 811, 824, 855, 875, 882, 892, 909, 921, 931, 939, 974, 976, 985, 989, 1004, 1009, 1017, 1024, 1046, 1056, 1067, 1093, 1104, 1140, 1146, 1149, 1164, 1173, 1194, 1200, 1204, 1223, 1246, 1288, 1289, 1300, 1314, 1326, 1331, 1345, 1353, 1355, 1379, 1384, 1398, 1410, 1424, 1430, 1478, 1484, 1493, 1496, 1502, 1514, 1514, 1535, 1588, 1626, 1651, 1708, 2981, 2990, 3012, 3018, 3032, 3039, 3080, 3083, 3092, 3109, 3119, 3171, 3176, 3178, 3188, 3198, 3209, 3277
Zero-point energy: 8.735 eV
Entropy at 298.15 K (vibrations below 60 cm^-1 counted as 60): 579.0 J/(mol K)
Rotational constants (GHz): 0.406, 0.211, 0.169

C(=C\[C@]1(CC2CCCCC2)CNCN1)/c1cccs1, C16H24N2S

Frequencies (harmonic, cm-1): 12, 20, 35, 55, 74, 92, 107, 124, 151, 189, 235, 243, 250, 267, 294, 322, 335, 376, 426, 444, 454, 465, 506, 512, 565, 582, 615, 678, 704, 709, 761, 770, 793, 798, 806, 831, 834, 853, 863, 873, 878, 898, 906, 915, 918, 947, 958, 977, 989, 1000, 1031, 1054, 1057, 1061, 1072, 1086, 1095, 1100, 1116, 1118, 1124, 1146, 1159, 1166, 1186, 1204, 1234, 1270, 1273, 1291, 1294, 1298, 1305, 1315, 1321, 1327, 1338, 1348, 1371, 1376, 1386, 1389, 1392, 1392, 1402, 1410, 1454, 1467, 1481, 1485, 1489, 1490, 1492, 1496, 1502, 1509, 1535, 1564, 1693, 2996, 2998, 3000, 3014, 3016, 3019, 3022, 3025, 3044, 3045, 3056, 3072, 3073, 3078, 3085, 3086, 3104, 3132, 3162, 3206, 3222, 3256, 3526, 3529
Zero-point energy: 10.311 eV
Entropy at 298.15 K (vibrations below 60 cm^-1 counted as 60): 575.4 J/(mol K)
Rotational constants (GHz): 0.380, 0.234, 0.164

C(=C/[C@]12CC[C@H]1C2)/c1ccnc2ccccc12, C16H15N

Frequencies (harmonic, cm-1): 25, 48, 66, 125, 140, 182, 210, 224, 260, 310, 403, 418, 423, 473, 476, 502, 522, 548, 590, 612, 656, 691, 727, 750, 776, 783, 798, 813, 828, 846, 864, 871, 883, 909, 942, 951, 971, 977, 986, 991, 1002, 1022, 1027, 1034, 1048, 1076, 1094, 1110, 1151, 1155, 1172, 1187, 1231, 1232, 1243, 1252, 1273, 1280, 1283, 1334, 1345, 1372, 1398, 1411, 1447, 1466, 1481, 1488, 1498, 1512, 1548, 1610, 1631, 1661, 1682, 3058, 3065, 3110, 3117, 3133, 3134, 3158, 3164, 3183, 3190, 3192, 3193, 3203, 3211, 3212
Zero-point energy: 7.231 eV
Entropy at 298.15 K (vibrations below 60 cm^-1 counted as 60): 480.8 J/(mol K)
Rotational constants (GHz): 1.028, 0.285, 0.261

C(=C\[C@]12CCC[C@@H]1CCCCN2)/C1CCCC1, C16H27N

Frequencies (harmonic, cm-1): 15, 28, 47, 78, 87, 101, 115, 161, 180, 216, 240, 282, 288, 328, 360, 367, 383, 436, 462, 478, 511, 548, 578, 613, 627, 646, 693, 775, 782, 787, 818, 837, 844, 853, 858, 891, 913, 922, 932, 943, 951, 973, 985, 1006, 1008, 1014, 1029, 1045, 1046, 1054, 1082, 1102, 1108, 1119, 1123, 1134, 1147, 1173, 1198, 1204, 1215, 1227, 1239, 1243, 1258, 1269, 1276, 1290, 1297, 1298, 1304, 1320, 1325, 1328, 1329, 1337, 1341, 1345, 1348, 1352, 1376, 1384, 1389, 1393, 1400, 1410, 1484, 1487, 1488, 1492, 1492, 1493, 1498, 1500, 1508, 1516, 1520, 1522, 1716, 3004, 3014, 3018, 3018, 3019, 3027, 3028, 3030, 3039, 3045, 3048, 3054, 3060, 3061, 3063, 3074, 3079, 3087, 3091, 3094, 3101, 3107, 3114, 3115, 3124, 3132, 3523
Zero-point energy: 11.078 eV
Entropy at 298.15 K (vibrations below 60 cm^-1 counted as 60): 540.6 J/(mol K)
Rotational constants (GHz): 0.723, 0.277, 0.240